Electron affinities of radicals (calculated, isolated molecules, 298.15 K, from a machine-learned potential, ±1.9 kJ/mol):

radical,anion,electron affinity (kJ/mol)
Cc1sncc1CN[NH],Cc1sncc1CN[NH-],47.2
Cc1sncc1C[N]N,Cc1sncc1C[N-]N,49.4
[NH]C1CCC(F)CC1,[NH-]C1CCC(F)CC1,103.7
CC(=O)CC(=O)[CH]N,CC(=O)CC(=O)[CH-]N,143.7
OCc1ccc([S])[nH]1,OCc1ccc([S-])[nH]1,201.8
CC(=N)OC[CH]C(=O)O,CC(=N)OC[CH-]C(=O)O,213.8
CC(C)COC[O],CC(C)COC[O-],222.2
[CH2]C(=O)CC(=O)CN,[CH2-]C(=O)CC(=O)CN,229.5
OCC1=CC=C(S)[N]1,OCc1ccc(S)[n-]1,236.4
[O]Cc1ccc(S)[nH]1,[O-]Cc1ccc(S)[nH]1,243.9
[N-]=[N+]=CC(=O)[CH]C(N)=O,[N-]=[N+]=CC(=O)[CH-]C(N)=O,278.8
CC(=O)[CH]C(=O)CN,CC(=O)[CH-]C(=O)CN,285.1
[O]B(O)C1CC=CCC1,[O-]B(O)C1CC=CCC1,297.2
[C]#Cc1coc(C)n1,[C-]#Cc1coc(C)n1,302.5
N#C[CH]C(=O)C=O,N#C[CH-]C(=O)C=O,327.6
[N-]=[N+]=CC(=O)CC([NH])=O,[N-]=[N+]=CC(=O)CC([NH-])=O,329.4
CC(=N)OCCC([O])=O,CC(=N)OCCC(=O)[O-],348.7